Heats of reaction (calculated, isolated molecules, 298.15 K, machine-learned potential, ±0.03 eV)

reaction: type, heat of reaction (eV)
C#Cc1csc(CC)n1 + ClCl (chlorine) = C#Cc1csc(C(C)Cl)n1 + Cl (hydrogen chloride): chlorination of a saturated carbon, -1.252
C#Cc1csc(CC)n1 + ClCl (chlorine) = C#Cc1nc(CC)sc1Cl + Cl (hydrogen chloride): chlorination of the aromatic ring, -1.055
C#Cc1csc(CO)n1 + O[N+](=O)[O-] (nitric acid) = C#Cc1nc(CO)sc1[N+](=O)[O-] + O (water): nitration of the aromatic ring with nitric acid, -0.916
C#Cc1csc(CO)n1 = C#Cc1csc(C=O)n1 + [H][H] (hydrogen): loss of hydrogen from the alcohol, 0.736
C#Cc1csc(Cc2ccccc2)n1 + ClCl (chlorine) = C#Cc1csc(Cc2ccc(Cl)cc2)n1 + Cl (hydrogen chloride): chlorination of the aromatic ring, -1.272
C#Cc1csc(Cc2ccccc2)n1 + [H][H] (hydrogen) = C=Cc1csc(Cc2ccccc2)n1: hydrogenation of the C#C bond to C=C, -1.913
C#Cc1csc(N)n1 + [H][H] (hydrogen) = C=Cc1csc(N)n1: hydrogenation of the C#C bond to C=C, -1.922
C#Cc1csc(N)n1 + ClCl (chlorine) = C#Cc1nc(N)sc1Cl + Cl (hydrogen chloride): chlorination of the aromatic ring, -1.054
C#Cc1csc(NC(C)=O)n1 + ClCl (chlorine) = C#Cc1csc(NC(=O)CCl)n1 + Cl (hydrogen chloride): chlorination of a saturated carbon, -1.113
C#Cc1csc(NC(C)=O)n1 + [H][H] (hydrogen) = C=Cc1csc(NC(C)=O)n1: hydrogenation of the C#C bond to C=C, -1.911
C#Cc1csc(O)n1 + [H][H] (hydrogen) = C=Cc1csc(O)n1: hydrogenation of the C#C bond to C=C, -1.928
C#Cc1csc(O)n1 + O[N+](=O)[O-] (nitric acid) = C#Cc1nc(O)sc1[N+](=O)[O-] + O (water): nitration of the aromatic ring with nitric acid, -0.980
C#Cc1csc(OC(C)=O)n1 + [H][H] (hydrogen) = C=Cc1csc(OC(C)=O)n1: hydrogenation of the C#C bond to C=C, -1.934
C#Cc1csc(OC(C)=O)n1 + O[N+](=O)[O-] (nitric acid) = C#Cc1nc(OC(C)=O)sc1[N+](=O)[O-] + O (water): nitration of the aromatic ring with nitric acid, -0.938
C#Cc1csc(S(C)(=O)=O)n1 + ClCl (chlorine) = C#Cc1csc(S(=O)(=O)CCl)n1 + Cl (hydrogen chloride): chlorination of a saturated carbon, -0.981
C#Cc1csc(S(C)(=O)=O)n1 + [H][H] (hydrogen) = C=Cc1csc(S(C)(=O)=O)n1: hydrogenation of the C#C bond to C=C, -1.936
C#Cc1csc(S)n1 + O[N+](=O)[O-] (nitric acid) = C#Cc1nc(S)sc1[N+](=O)[O-] + O (water): nitration of the aromatic ring with nitric acid, -0.942
C#Cc1csc(S)n1 + ClCl (chlorine) = C#Cc1nc(S)sc1Cl + Cl (hydrogen chloride): chlorination of the aromatic ring, -1.043
C#Cc1csc(SC)n1 + ClCl (chlorine) = C#Cc1csc(SCCl)n1 + Cl (hydrogen chloride): chlorination of a saturated carbon, -1.085
C#Cc1csc(SC)n1 + O[N+](=O)[O-] (nitric acid) = C#Cc1nc(SC)sc1[N+](=O)[O-] + O (water): nitration of the aromatic ring with nitric acid, -0.964
C#Cc1csc([N+](=O)[O-])n1 + ClCl (chlorine) = C#Cc1nc([N+](=O)[O-])sc1Cl + Cl (hydrogen chloride): chlorination of the aromatic ring, -1.038
C#Cc1csc([N+](=O)[O-])n1 + C (methane) = C#C (acetylene) + Cc1csc([N+](=O)[O-])n1: exchange of groups with methane, 0.146
C#Cc1nc(Br)cs1 + O[N+](=O)[O-] (nitric acid) = C#Cc1nc(Br)c([N+](=O)[O-])s1 + O (water): nitration of the aromatic ring with nitric acid, -0.862
C#Cc1nc(Br)cs1 + ClCl (chlorine) = C#Cc1nc(Br)c(Cl)s1 + Cl (hydrogen chloride): chlorination of the aromatic ring, -1.025